# Enthalpies of homolysis, calculated (isolated molecules, 298.15 K, ±0.5 kcal/mol)

## CCc1ncc(NC(C)=O)cn1

bond	radicals formed	enthalpy of homolysis (kcal/mol)
C-C	[CH3] + [CH2]c1ncc(NC(C)=O)cn1	79.4
C-N	CCc1ncc([NH])cn1 + C[C]=O	82.8
C-H	C[CH]c1ncc(NC(C)=O)cn1 + [H]	87.6
C-C	CCc1ncc(N[C]=O)cn1 + [CH3]	88.8
N-H	CCc1ncc([N]C(C)=O)cn1 + [H]	96.8
C-H	[CH2]C(=O)Nc1cnc(CC)nc1 + [H]	98.0
C-H	[CH2]Cc1ncc(NC(C)=O)cn1 + [H]	102.2
C-C	[CH2]C + CC(=O)Nc1cn[c]nc1	102.3
C-H	CCc1n[c]c(NC(C)=O)cn1 + [H]	104.5
C-N	CCc1nc[c]cn1 + CC([NH])=O	109.9

## CC#CS

bond	radicals formed	enthalpy of homolysis (kcal/mol)
S-H	CC#C[S] + [H]	74.3
C-H	[CH2]C#CS + [H]	89.3
C-S	[C]#CC + [SH]	107.3
C-C	[CH3] + [C]#CS	117.1

## CS(=O)(=O)CN=CCCc1ccccc1

bond	radicals formed	enthalpy of homolysis (kcal/mol)
C-S	C[S](=O)=O + [CH2]N=CCCc1ccccc1	61.8
C-C	[CH2]C=NCS(C)(=O)=O + [CH2]c1ccccc1	67.9
C-S	[CH3] + O=[S](=O)CN=CCCc1ccccc1	73.0
C-N	[CH2]S(C)(=O)=O + [N]=CCCc1ccccc1	79.3
C-H	CS(=O)(=O)CN=C[CH]Cc1ccccc1 + [H]	89.1
C-H	CS(=O)(=O)CN=CC[CH]c1ccccc1 + [H]	89.5
C-H	CS(=O)(=O)[CH]N=CCCc1ccccc1 + [H]	91.7
C-C	[CH]=NCS(C)(=O)=O + [CH2]Cc1ccccc1	95.2
C-H	CS(=O)(=O)CN=[C]CCc1ccccc1 + [H]	98.4
C-C	[CH2]CC=NCS(C)(=O)=O + [c]1ccccc1	104.1
C-H	[CH2]S(=O)(=O)CN=CCCc1ccccc1 + [H]	104.6
C-H	CS(=O)(=O)CN=CCCc1[c]cccc1 + [H]	111.7
C-H	CS(=O)(=O)CN=CCCc1c[c]ccc1 + [H]	112.5
C-H	CS(=O)(=O)CN=CCCc1cc[c]cc1 + [H]	112.8